# Dissociation curves of FC(F)CBr and O=c1cccc[nH]1 (2-pyridone), Br···H (calculated, isolated molecules, molecules kept rigid in the shapes that they have in contact, zero with the same shapes far apart, ±0.004 eV)

distance (Å)	energy (eV)
2.20	-0.170
2.40	-0.335
2.60	-0.373
2.80	-0.353
3.00	-0.311
3.30	-0.243
3.60	-0.185
4.10	-0.117
4.60	-0.077
5.60	-0.036
6.60	-0.020
8.60	-0.008